**Reaction enthalpies from bond strengths (calculated, isolated molecules, 298.15 K, bond dissociation enthalpies in kcal/mol, ±0.5 kcal/mol)**

CCC1CCN(Br)C(=O)C1 + OO (hydrogen peroxide) -> CC(O)C1CCN(Br)C(=O)C1 + O (water); broken C-H in CCC1CCN(Br)C(=O)C1 98.9, O-O in OO (hydrogen peroxide) 50.1; formed C-O in CC(O)C1CCN(Br)C(=O)C1 95.3, H-O in O (water) 118.6; ΔH 149.0 - 213.9 = -64.9 kcal/mol

CCC1CCN(C#N)C(=O)C1 + F (hydrogen fluoride) -> CCF + N#CN1CCCCC1=O; broken C-C in CCC1CCN(C#N)C(=O)C1 88.0, F-H in F (hydrogen fluoride) 136.3; formed C-F in CCF 113.1, C-H in N#CN1CCCCC1=O 98.9; ΔH 224.3 - 212.0 = 12.3 kcal/mol

CCC1CCN(C(=O)OC)C(=O)C1 + N (ammonia) -> CN (methylamine) + CCC1CCN(C(=O)O)C(=O)C1; broken C-O in CCC1CCN(C(=O)OC)C(=O)C1 82.1, N-H in N (ammonia) 107.2; formed C-N in CN (methylamine) 84.2, O-H in CCC1CCN(C(=O)O)C(=O)C1 112.7; ΔH 189.3 - 196.9 = -7.6 kcal/mol

CCC1CCN(C)C(=O)C1 + C (methane) -> CCCC1CCN(C)C(=O)C1 + [H][H] (hydrogen); broken C-H in CCC1CCN(C)C(=O)C1 101.3, C-H in C (methane) 104.7; formed C-C in CCCC1CCN(C)C(=O)C1 89.3, H-H in [H][H] (hydrogen) 104.1; ΔH 206.0 - 193.4 = 12.6 kcal/mol

CCC1CCN(CC)C(=O)C1 + OO (hydrogen peroxide) -> CO (methanol) + CCC1CCN(CO)C(=O)C1; broken C-C in CCC1CCN(CC)C(=O)C1 83.2, O-O in OO (hydrogen peroxide) 50.1; formed C-O in CO (methanol) 91.8, C-O in CCC1CCN(CO)C(=O)C1 92.9; ΔH 133.3 - 184.7 = -51.4 kcal/mol